# Calculated proton affinities (isolated molecules, 298.15 K, ±0.5 kcal/mol)

## C=CC(C#N)CC(C=C)C=O

ion formed	atom	proton affinity (kcal/mol)
C=CC(C#N)CC(C=C)C=[OH+]	O	192.5
C=CC(C#[NH+])CC(C=C)C=O	N	192.4

## C#CC(O)n1nnc(C(N)=O)n1

ion formed	atom	proton affinity (kcal/mol)
C#CC(O)n1n[nH+]c(C(N)=O)n1	N	207.9
C#CC(O)n1nnc(C(N)=[OH+])n1	O	207.7
C#CC(O)n1nnc(C(N)=O)[nH+]1	N	196.6
C#CC(O)n1nc(C(N)=O)n[nH+]1	N	191.4
C#CC([OH2+])n1nnc(C(N)=O)n1	O	169.8

## CC(=O)C=CN(C)CS(C)=O

ion formed	atom	proton affinity (kcal/mol)
CC(=[OH+])C=CN(C)CS(C)=O	O	229.7
CC(=O)C=CN(C)CS(C)=[OH+]	O	221.7
CC(=O)C=C[NH+](C)CS(C)=O	N	215.7

## CS(=O)(=O)CSSCB(O)O

ion formed	atom	proton affinity (kcal/mol)
CS(=O)(=[OH+])CSSCB(O)O	O	197.3
CS(=O)(=O)CS[SH+]CB(O)O	S	195.1
CS(=O)(=O)C[SH+]SCB(O)O	S	187.3